**Bonds broken and formed, calculated (isolated molecules, 298.15 K, bond dissociation enthalpies in kJ/mol, from a machine-learned potential, ±2 kJ/mol)**

COC(=O)CC(CO)CC(=O)O + hydrogen, [H][H] -> CC(CO)CC(=O)O + methyl formate, COC=O
Broken: C-C in COC(=O)CC(CO)CC(=O)O 396.2, H-H in hydrogen, [H][H] 435.4
Formed: C-H in CC(CO)CC(=O)O 427.5, C-H in methyl formate, COC=O 415.9
ΔH = 831.6 - 843.4 = -11.8 kJ/mol

COC(=O)CC(CO)[Si](C)(C)C + hydrogen chloride, Cl -> C[Si](C)(C)C(Cl)CO + methyl acetate, COC(C)=O
Broken: C-C in COC(=O)CC(CO)[Si](C)(C)C 350.8, Cl-H in hydrogen chloride, Cl 431.1
Formed: C-Cl in C[Si](C)(C)C(Cl)CO 351.5, C-H in methyl acetate, COC(C)=O 412.1
ΔH = 781.9 - 763.6 = 18.3 kJ/mol